## Enthalpies of isomers (computed, isolated molecules, 298.15 K)

### C11H8BrNO2 (±0.03 eV)

isomer: ΔH relative to the lowest isomer listed (eV)
COC(=O)c1ccnc2c(Br)cccc12: 0.000
Cc1cccc2cc([N+](=O)[O-])cc(Br)c12: 2.701

### C10H11N3O4S2 (±0.013 eV)

CC(=O)[C@@H]1Nc2snc([N+](=O)[O-])c2C[C@@H]1SCC=O: 0.000
CC(=O)[C@@H]1Nc2snc([N+](=O)[O-])c2C[C@H]1SCC=O: 0.073

### C2H6N2O3S (±0.016 eV)

CS(=O)(=O)NC(N)=O: 0.000
NC(=O)CS(N)(=O)=O: 0.214
C[S@@](=O)N(N)C(=O)O: 1.596

### C6H7ClO (±0.016 eV)

C=C/C=C/C(=O)CCl: 0.000
O=C/C(=C/Cl)C1CC1: 0.545

### C15H16N4 (±0.013 eV)

N#Cc1c(C[C@@]23CCC[C@@H]2CC3)ccc2[nH]nnc12: 0.000
N#Cc1c(C[C@@]23CCC[C@H]2CC3)ccc2[nH]nnc12: 1.067

### C3H3F3N2O2 (±0.009 eV)

O=[N+]([O-])[C@@H]1N[C@H]1C(F)(F)F: 0.000
O=[N+]([O-])[C@@H]1N[C@@H]1C(F)(F)F: 0.234